## Computed heats of reaction (gas phase, 298.15 K, ±0.8 kcal/mol)

{"reaction": "CC(=O)ON1CCC(C(=O)O)CC1=O + C → CC + O=CON1CCC(C(=O)O)CC1=O", "type": "exchange of groups with methane", "delta_h_kcal_per_mol": 12.3, "gibbs_energy_of_reaction_kcal_per_mol": 11.3}
{"reaction": "CC(=O)ON1CCC(C(C)(C)C)CC1=O + ClCl → CC(=O)ON1CCC(C(C)(C)CCl)CC1=O + Cl", "type": "chlorination of a saturated carbon", "delta_h_kcal_per_mol": -28.6, "gibbs_energy_of_reaction_kcal_per_mol": -27.8}
{"reaction": "CC(=O)ON1CCC(C(C)=O)CC1=O + [H][H] → CC(=O)ON1CCC(C(C)O)CC1=O", "type": "hydrogenation of the C=O bond", "delta_h_kcal_per_mol": -14.1, "gibbs_energy_of_reaction_kcal_per_mol": -4.6}
{"reaction": "CC(=O)ON1CCC(C(C)C)CC1=O + ClCl → CC(C)C1CCN(OC(=O)CCl)C(=O)C1 + Cl", "type": "chlorination of a saturated carbon", "delta_h_kcal_per_mol": -21.9, "gibbs_energy_of_reaction_kcal_per_mol": -20.9}
{"reaction": "CC(=O)ON1CCC(C(N)=O)CC1=O + C → CC(=O)ON1CCC(C)CC1=O + NC=O", "type": "exchange of groups with methane", "delta_h_kcal_per_mol": 7.3, "gibbs_energy_of_reaction_kcal_per_mol": 5.1}
{"reaction": "CC(=O)ON1CCC(C2CC2)CC1=O + ClCl → CC(=O)ON1CC(Cl)C(C2CC2)CC1=O + Cl", "type": "chlorination of a saturated carbon", "delta_h_kcal_per_mol": -29.6, "gibbs_energy_of_reaction_kcal_per_mol": -28.8}
{"reaction": "CC(=O)ON1CCC(CO)CC1=O + ClCl → CC(=O)ON1CCC(Cl)(CO)CC1=O + Cl", "type": "chlorination of a saturated carbon", "delta_h_kcal_per_mol": -33.3, "gibbs_energy_of_reaction_kcal_per_mol": -32.2}
{"reaction": "CC(=O)ON1CCC(Cc2ccccc2)CC1=O + ClCl → CC(=O)ON1CCC(Cc2ccc(Cl)cc2)CC1=O + Cl", "type": "chlorination of the aromatic ring", "delta_h_kcal_per_mol": -29.4, "gibbs_energy_of_reaction_kcal_per_mol": -28.6}
{"reaction": "CC(=O)ON1CCC(F)CC1=O + ClCl → CC(=O)ON1CC(Cl)C(F)CC1=O + Cl", "type": "chlorination of a saturated carbon", "delta_h_kcal_per_mol": -27.9, "gibbs_energy_of_reaction_kcal_per_mol": -27.3}
{"reaction": "CC(=O)ON1CCC(O)CC1=O + C → CC + O=CON1CCC(O)CC1=O", "type": "exchange of groups with methane", "delta_h_kcal_per_mol": 11.2, "gibbs_energy_of_reaction_kcal_per_mol": 10.5}
{"reaction": "CC(=O)ON1CCC(S(C)(=O)=O)CC1=O + ClCl → CC(=O)ON1C(=O)CC(S(C)(=O)=O)CC1Cl + Cl", "type": "chlorination of a saturated carbon", "delta_h_kcal_per_mol": -29.4, "gibbs_energy_of_reaction_kcal_per_mol": -29.2}
{"reaction": "CC(=O)ON1CCC(S)CC1=O + C → CC + O=CON1CCC(S)CC1=O", "type": "exchange of groups with methane", "delta_h_kcal_per_mol": 12.4, "gibbs_energy_of_reaction_kcal_per_mol": 11.6}